Enthalpies of isomers, calculated (isolated molecules, 298.15 K)

C8H7NO2S2 (±0.6 kcal/mol)

isomer                   enthalpy above the lowest of these (kcal/mol)
CS(=O)(=O)c1cccc2csnc12  3.8
CS(=O)(=O)c1cc2cccnc2s1  0.0

C6H10O (±0.17 kcal/mol)

isomer                enthalpy above the lowest of these (kcal/mol)
C=CC[C@@H]1C[C@H]1O   0.4
C=CC[C@@H]1C[C@@H]1O  0.0